Conformers, computed (gas phase, atoms numbered as in the SMILES, hydrogens last, ±0.004 eV)

**COC(=O)[C@]12SC[C@]1(C#Cc1cnc[nH]1)N[C@H](C(F)F)C[C@H]2C**

conformer: shape, ΔE (eV)
1: C1-O2-C3-O4 -3°; O2-C3-C5-S6 -92°; N16-C17-C18-F19 60°; C3 on C5 axial; S6 on C5 equatorial; C7 on C8 equatorial; C9 on C8 axial; C18 on C17 equatorial; C23 on C22 axial, 0.000
2: C1-O2-C3-O4 -3°; O2-C3-C5-S6 -92°; N16-C17-C18-F19 177°; C3 on C5 axial; S6 on C5 equatorial; C7 on C8 equatorial; C9 on C8 axial; C18 on C17 equatorial; C23 on C22 axial, 0.001
3: C1-O2-C3-O4 -4°; O2-C3-C5-S6 -92°; N16-C17-C18-F19 60°; C3 on C5 axial; S6 on C5 equatorial; C7 on C8 equatorial; C9 on C8 axial; C18 on C17 equatorial; C23 on C22 axial, 0.015
4: C1-O2-C3-O4 -4°; O2-C3-C5-S6 -92°; N16-C17-C18-F19 60°; C3 on C5 axial; S6 on C5 equatorial; C7 on C8 equatorial; C9 on C8 axial; C18 on C17 equatorial; C23 on C22 axial, 0.022
5: C1-O2-C3-O4 -4°; O2-C3-C5-S6 -92°; N16-C17-C18-F19 177°; C3 on C5 axial; S6 on C5 equatorial; C7 on C8 equatorial; C9 on C8 axial; C18 on C17 equatorial; C23 on C22 axial, 0.025

**COC(=O)[C@]12SC[C@]1(C#Cc1cnc[nH]1)N[C@@H](C(F)F)C[C@@H]2C**

1: C1-O2-C3-O4 -3°; O2-C3-C5-S6 -89°; N16-C17-C18-F19 -41°; C3 on C5 axial; S6 on C5 equatorial; C7 on C8 equatorial; C9 on C8 axial; C18 on C17 axial; C23 on C22 equatorial, 0.000
2: C1-O2-C3-O4 -3°; O2-C3-C5-S6 -89°; N16-C17-C18-F19 -44°; C3 on C5 axial; S6 on C5 equatorial; C7 on C8 equatorial; C9 on C8 axial; C18 on C17 axial; C23 on C22 equatorial, 0.033
3: C1-O2-C3-O4 2°; O2-C3-C5-S6 76°; N16-C17-C18-F19 -43°; C3 on C5 axial; S6 on C5 equatorial; C7 on C8 equatorial; C9 on C8 axial; C18 on C17 axial; C23 on C22 equatorial, 0.046
4: C1-O2-C3-O4 -3°; O2-C3-C5-S6 24°; N16-C17-C18-F19 64°, 0.048

**COC(=O)[C@]12SC[C@@]1(C#Cc1cnc[nH]1)N[C@H](C(F)F)C[C@H]2C**

1: C1-O2-C3-O4 -4°; O2-C3-C5-S6 41°; N16-C17-C18-F19 58°, 0.000
2: C1-O2-C3-O4 4°; O2-C3-C5-S6 -165°; N16-C17-C18-F19 58°, 0.041
3: C1-O2-C3-O4 -4°; O2-C3-C5-S6 25°; N16-C17-C18-F19 179°, 0.054
4: C1-O2-C3-O4 4°; O2-C3-C5-S6 -163°; N16-C17-C18-F19 60°, 0.082
5: C1-O2-C3-O4 6°; O2-C3-C5-S6 171°; N16-C17-C18-F19 174°, 0.083

**COC(=O)[C@H]1[C@H](CCO)[C@H](C(C)=O)CC[C@H]1Br**

1: C1-O2-C3-O4 -2°; O2-C3-C5-C6 112°; C5-C6-C7-C8 123°; C6-C7-C8-O9 59°; C7-C8-O9-H27 60°; C3 on C5 axial; C7 on C6 axial; C11 on C10 equatorial; Br17 on C16 equatorial, 0.000
2: C1-O2-C3-O4 3°; O2-C3-C5-C6 -20°; C5-C6-C7-C8 168°; C6-C7-C8-O9 75°; C7-C8-O9-H27 173°; C3 on C5 equatorial; C7 on C6 equatorial; C11 on C10 axial; Br17 on C16 axial, 0.000
3: C1-O2-C3-O4 -3°; O2-C3-C5-C6 170°; C5-C6-C7-C8 -179°; C6-C7-C8-O9 -172°; C7-C8-O9-H27 -54°; C3 on C5 equatorial; C7 on C6 equatorial; C11 on C10 axial; Br17 on C16 axial, 0.031
4: C1-O2-C3-O4 3°; O2-C3-C5-C6 -20°; C5-C6-C7-C8 -175°; C6-C7-C8-O9 -53°; C7-C8-O9-H27 -173°; C3 on C5 equatorial; C7 on C6 equatorial; C11 on C10 axial; Br17 on C16 axial, 0.034
5: C1-O2-C3-O4 -3°; O2-C3-C5-C6 170°; C5-C6-C7-C8 -71°; C6-C7-C8-O9 -79°; C7-C8-O9-H27 -69°; C3 on C5 equatorial; C7 on C6 equatorial; C11 on C10 axial; Br17 on C16 axial, 0.082

**COC(=O)[C@H]1[C@H](CCO)[C@H](C(C)=O)CC[C@@H]1Br**

1: C1-O2-C3-O4 0°; O2-C3-C5-C6 -85°; C5-C6-C7-C8 110°; C6-C7-C8-O9 -62°; C7-C8-O9-H27 -52°; C3 on C5 equatorial; C7 on C6 equatorial; C11 on C10 axial; Br17 on C16 equatorial; hydrogen bond O9-H···O4 2.16 Å, 0.000
2: C1-O2-C3-O4 -2°; O2-C3-C5-C6 113°; C5-C6-C7-C8 -72°; C6-C7-C8-O9 -78°; C7-C8-O9-H27 -71°; C3 on C5 equatorial; C7 on C6 equatorial; C11 on C10 axial; Br17 on C16 equatorial, 0.035
3: C1-O2-C3-O4 3°; O2-C3-C5-C6 -76°; C5-C6-C7-C8 95°; C6-C7-C8-O9 61°; C7-C8-O9-H27 71°; C3 on C5 equatorial; C7 on C6 equatorial; C11 on C10 axial; Br17 on C16 equatorial, 0.050
4: C1-O2-C3-O4 1°; O2-C3-C5-C6 -126°; C5-C6-C7-C8 62°; C6-C7-C8-O9 56°; C7-C8-O9-H27 -75°; C3 on C5 axial; C7 on C6 axial; C11 on C10 equatorial; Br17 on C16 axial, 0.112
5: C1-O2-C3-O4 1°; O2-C3-C5-C6 91°; C5-C6-C7-C8 176°; C6-C7-C8-O9 -61°; C7-C8-O9-H27 78°; hydrogen bond O9-H···O13 1.93 Å, 0.141

**COC(=O)[C@H]1[C@@H](Br)OCC[C@H]1S(N)(=O)=O**

1: C1-O2-C3-O4 2°; O2-C3-C5-C6 -49°; C10-C11-S12-N13 172°; C11-S12-N13-H26 -91°; C3 on C5 axial; Br7 on C6 equatorial; S12 on C11 equatorial; hydrogen bond N13-H···O4 2.29 Å, 0.000
2: C1-O2-C3-O4 -4°; O2-C3-C5-C6 135°; C10-C11-S12-N13 176°; C11-S12-N13-H26 132°; C3 on C5 axial; Br7 on C6 equatorial; S12 on C11 equatorial, 0.041
3: C1-O2-C3-O4 -2°; O2-C3-C5-C6 -47°; C10-C11-S12-N13 65°; C11-S12-N13-H26 101°; C3 on C5 axial; Br7 on C6 equatorial; S12 on C11 equatorial, 0.072
4: C1-O2-C3-O4 -2°; O2-C3-C5-C6 121°; C10-C11-S12-N13 -178°; C11-S12-N13-H26 -112°, 0.074
5: C1-O2-C3-O4 -10°; O2-C3-C5-C6 179°; C10-C11-S12-N13 36°; C11-S12-N13-H26 -135°; C3 on C5 equatorial; Br7 on C6 axial; S12 on C11 axial, 0.078